**Conformers, calculated (gas phase, atoms numbered as in the SMILES, hydrogens last, machine-learned potential, ±0.4 kJ/mol)**

C#CCC(=O)/C=C(/O)C(=O)OC:

| conformer | shape | energy above the lowest (kJ/mol) |
| --- | --- | --- |
| 1 | C2-C3-C4-O5 -129°; C3-C4-C6-C7 143°; C6-C7-O8-H17 -175°; C6-C7-C9-O10 165°; C7-C9-O11-C12 178°; hydrogen bond O8-H···O10 2.02 Å | 0.0 |
| 2 | C2-C3-C4-O5 136°; C3-C4-C6-C7 -139°; C6-C7-O8-H17 175°; C6-C7-C9-O10 -165°; C7-C9-O11-C12 -178°; hydrogen bond O8-H···O10 2.03 Å | 0.0 |
| 3 | C2-C3-C4-O5 -143°; C3-C4-C6-C7 -152°; C6-C7-O8-H17 175°; C6-C7-C9-O10 -166°; C7-C9-O11-C12 -178°; hydrogen bond O8-H···O10 2.01 Å | 0.0 |
| 4 | C2-C3-C4-O5 127°; C3-C4-C6-C7 -93°; C6-C7-O8-H17 178°; C6-C7-C9-O10 -176°; C7-C9-O11-C12 -178°; hydrogen bond O8-H···O10 2.05 Å | 1.0 |
| 5 | C2-C3-C4-O5 -154°; C3-C4-C6-C7 45°; C6-C7-O8-H17 177°; C6-C7-C9-O10 17°; C7-C9-O11-C12 -179° | 3.8 |

C#CCC(=O)/C=C(\O)C(=O)OC:

| conformer | shape | energy above the lowest (kJ/mol) |
| --- | --- | --- |
| 1 | C2-C3-C4-O5 -151°; C3-C4-C6-C7 178°; C6-C7-O8-H17 0°; C6-C7-C9-O10 3°; C7-C9-O11-C12 179°; hydrogen bond O8-H···O5 1.68 Å | 0.0 |
| 2 | C2-C3-C4-O5 -155°; C3-C4-C6-C7 178°; C6-C7-O8-H17 0°; C6-C7-C9-O10 -177°; C7-C9-O11-C12 -179°; hydrogen bond O8-H···O5 1.68 Å | 2.9 |
| 3 | C2-C3-C4-O5 1°; C3-C4-C6-C7 180°; C6-C7-O8-H17 0°; C6-C7-C9-O10 0°; C7-C9-O11-C12 -180°; hydrogen bond O8-H···O5 1.69 Å | 3.4 |
| 4 | C2-C3-C4-O5 -3°; C3-C4-C6-C7 180°; C6-C7-O8-H17 0°; C6-C7-C9-O10 -180°; C7-C9-O11-C12 -180°; hydrogen bond O8-H···O5 1.69 Å | 7.2 |
| 5 | C2-C3-C4-O5 0°; C3-C4-C6-C7 0°; C6-C7-O8-H17 -180°; C6-C7-C9-O10 180°; C7-C9-O11-C12 180°; hydrogen bond O8-H···O10 2.00 Å | 19.3 |

O=C(Cc1ccco1)SCB(O)O:

| conformer | shape | energy above the lowest (kJ/mol) |
| --- | --- | --- |
| 1 | O1-C2-C3-C4 83°; C2-C3-C4-C5 -93°; O1-C2-S9-C10 -5°; C2-S9-C10-B11 75°; S9-C10-B11-O12 108°; hydrogen bond O13-H···O1 1.90 Å | 0.0 |
| 2 | O1-C2-C3-C4 86°; C2-C3-C4-C5 -90°; O1-C2-S9-C10 -178°; C2-S9-C10-B11 156°; S9-C10-B11-O12 -29° | 28.8 |
| 3 | O1-C2-C3-C4 -98°; C2-C3-C4-C5 67°; O1-C2-S9-C10 -174°; C2-S9-C10-B11 166°; S9-C10-B11-O12 154° | 31.4 |
| 4 | O1-C2-C3-C4 108°; C2-C3-C4-C5 -34°; O1-C2-S9-C10 -172°; C2-S9-C10-B11 90°; S9-C10-B11-O12 -165° | 35.1 |
| 5 | O1-C2-C3-C4 -116°; C2-C3-C4-C5 37°; O1-C2-S9-C10 179°; C2-S9-C10-B11 160°; S9-C10-B11-O12 -28° | 37.7 |